# Calculated conformers of C=CC[C@@]1(SC)O[C@H](S)CC[C@@H]1CCc1ccccc1 (gas phase, atoms numbered as in the SMILES, hydrogens last, from a machine-learned potential, ±0.4 kJ/mol)

conformer: shape | energy above the lowest (kJ/mol)
1: C1-C2-C3-C4 123°; C2-C3-C4-S5 -70°; C3-C4-S5-C6 88°; O7-C8-S9-H30 62°; C11-C12-C13-C14 61° | 0.00
2: C1-C2-C3-C4 117°; C2-C3-C4-S5 60°; C3-C4-S5-C6 150°; O7-C8-S9-H30 66°; C11-C12-C13-C14 57°; C3 on C4 axial; S5 on C4 equatorial; S9 on C8 equatorial; C13 on C12 axial | 0.67
3: C1-C2-C3-C4 -133°; C2-C3-C4-S5 35°; C3-C4-S5-C6 60°; O7-C8-S9-H30 -77°; C11-C12-C13-C14 55° | 6.96
4: C1-C2-C3-C4 136°; C2-C3-C4-S5 48°; C3-C4-S5-C6 57°; O7-C8-S9-H30 -74°; C11-C12-C13-C14 121° | 7.97
5: C1-C2-C3-C4 -132°; C2-C3-C4-S5 -66°; C3-C4-S5-C6 -64°; O7-C8-S9-H30 -72°; C11-C12-C13-C14 -63°; C3 on C4 axial; S5 on C4 equatorial; S9 on C8 equatorial; C13 on C12 axial | 10.40